Reaction enthalpies from bond strengths (computed, isolated molecules, 298.15 K, bond dissociation enthalpies in kJ/mol, ±2 kJ/mol)

CCN1CCOC(C=O)C1 + hydrogen, [H][H] → CN1CCOC(C=O)C1 + methane, C: ΔH -48.9 kJ/mol
  broken: C-C in CCN1CCOC(C=O)C1 345.2, H-H in hydrogen, [H][H] 435.4
  formed: C-H in CN1CCOC(C=O)C1 391.5, C-H in methane, C 438.0